Computed conformers of c1cc(SCC2CCC2)c(S[C@@H]2C[C@@H]3CC[C@H]3[C@@H]3CCCC[C@H]32)[nH]1 (gas phase, atoms numbered as in the SMILES, hydrogens last, machine-learned potential, ±0.004 eV)

conformer: shape, relative energy (eV)
1: C2-C3-S4-C5 -81°; C3-S4-C5-C6 -68°; S4-C5-C6-C7 -173°; C3-C10-S11-C12 63°; C10-S11-C12-C13 -140°; S11 on C12 equatorial; C15 on C14 equatorial; C16 on C17 equatorial; C19 on C18 equatorial; C22 on C23 equatorial; C17 on C18 equatorial; C12 on C23 equatorial, 0.000
2: C2-C3-S4-C5 47°; C3-S4-C5-C6 67°; S4-C5-C6-C7 72°; C3-C10-S11-C12 62°; C10-S11-C12-C13 -148°; S11 on C12 equatorial; C15 on C14 equatorial; C16 on C17 equatorial; C19 on C18 equatorial; C22 on C23 equatorial; C17 on C18 equatorial; C12 on C23 equatorial, 0.008
3: C2-C3-S4-C5 60°; C3-S4-C5-C6 -162°; S4-C5-C6-C7 -47°; C3-C10-S11-C12 91°; C10-S11-C12-C13 55°; S11 on C12 equatorial; C15 on C14 equatorial; C16 on C17 equatorial; C19 on C18 equatorial; C22 on C23 equatorial; C17 on C18 equatorial; C12 on C23 equatorial, 0.028
4: C2-C3-S4-C5 -123°; C3-S4-C5-C6 -176°; S4-C5-C6-C7 65°; C3-C10-S11-C12 55°; C10-S11-C12-C13 -151°; S11 on C12 equatorial; C15 on C14 equatorial; C16 on C17 equatorial; C19 on C18 equatorial; C22 on C23 equatorial; C17 on C18 equatorial; C12 on C23 equatorial, 0.049
5: C2-C3-S4-C5 107°; C3-S4-C5-C6 -64°; S4-C5-C6-C7 75°; C3-C10-S11-C12 112°; C10-S11-C12-C13 48°; S11 on C12 equatorial; C15 on C14 equatorial; C16 on C17 equatorial; C19 on C18 equatorial; C22 on C23 equatorial; C17 on C18 equatorial; C12 on C23 equatorial, 0.063